**Bond lengths and angles (calculated, isolated molecules, atoms numbered as in the SMILES, hydrogens last)**

**NC(=O)[C@@]12C[C@@H](/N=C\c3ccccc3)CC[C@@H]1COCN2**

bond	length (Å)
N1-C2	1.352
C2=O3	1.217
C2-C4	1.541
C4-C5	1.534
C5-C6	1.526
C6-N7	1.452
N7=C8	1.274
C8-C9	1.486
C9:C10	1.397
C10:C11	1.390
C11:C12	1.391
C12:C13	1.391
C13:C14	1.389
C6-C15	1.522
C15-C16	1.522
C16-C17	1.528
C17-C18	1.524
C18-O19	1.423
O19-C20	1.410
C20-N21	1.448
C17-C4	1.541
N21-C4	1.473
C14:C9	1.397

angle	value (degrees)
N1-C2-O3	123.3
N1-C2-C4	114.4
O3-C2-C4	122.1
C2-C4-C5	105.3
C2-C4-C17	109.7
C2-C4-N21	109.0
C5-C4-C17	111.3
C5-C4-N21	109.2
C17-C4-N21	112.1
C4-C5-C6	113.1
C5-C6-N7	108.4
C5-C6-C15	109.2
N7-C6-C15	109.4
C6-N7-C8	120.9

**NC(=O)[C@@]12C[C@@H](/N=C\c3ccccc3)CC[C@H]1COCN2**

bond	length (Å)
N1-C2	1.363
C2=O3	1.220
C2-C4	1.557
C4-C5	1.542
C5-C6	1.540
C6-N7	1.458
N7=C8	1.274
C8-C9	1.483
C9:C10	1.397
C10:C11	1.390
C11:C12	1.391
C12:C13	1.391
C13:C14	1.389
C6-C15	1.531
C15-C16	1.527
C16-C17	1.519
C17-C18	1.516
C18-O19	1.418
O19-C20	1.406
C20-N21	1.465
C17-C4	1.540
N21-C4	1.468
C14:C9	1.397

angle	value (degrees)
N1-C2-O3	121.4
N1-C2-C4	118.7
O3-C2-C4	119.9
C2-C4-C5	110.3
C2-C4-C17	116.8
C2-C4-N21	108.5
C5-C4-C17	108.4
C5-C4-N21	108.2
C17-C4-N21	104.2
C4-C5-C6	117.6
C5-C6-N7	110.7
C5-C6-C15	112.2
N7-C6-C15	107.9
C6-N7-C8	121.7

**NC(=O)[C@@]12C[C@@H](O)CCNC[C@]1(S)C[C@@H]1C[C@H]1C2**

bond	length (Å)
N1-C2	1.359
C2=O3	1.222
C2-C4	1.543
C4-C5	1.540
C5-C6	1.538
C6-O7	1.432
C6-C8	1.522
C8-C9	1.523
C9-N10	1.457
N10-C11	1.461
C11-C12	1.555
C12-S13	1.843
C12-C14	1.590
C14-C15	1.495
C15-C16	1.503
C16-C17	1.509
C17-C18	1.495
C12-C4	1.619
C17-C15	1.497
C18-C4	1.602

angle	value (degrees)
N1-C2-O3	120.0
N1-C2-C4	118.3
O3-C2-C4	121.7
C2-C4-C5	110.4
C2-C4-C12	105.5
C2-C4-C18	105.7
C5-C4-C12	111.2
C5-C4-C18	107.6
C12-C4-C18	116.3
C4-C5-C6	117.5
C5-C6-O7	105.4
C5-C6-C8	112.8
O7-C6-C8	110.4
C6-C8-C9	113.0

**NC(=O)[C@@]12CC[C@@H](C#Cc3nnno3)C[C@H]1NNC2**

bond	length (Å)
N1-C2	1.361
C2=O3	1.219
C2-C4	1.538
C4-C5	1.525
C5-C6	1.536
C6-C7	1.542
C7-C8	1.459
C8#C9	1.207
C9-C10	1.411
C10:N11	1.302
N11:N12	1.375
N12:N13	1.249
N13:O14	1.417
C7-C15	1.542
C15-C16	1.509
C16-N17	1.453
N17-N18	1.462
N18-C19	1.492
C16-C4	1.542
C19-C4	1.527
O14:C10	1.331

angle	value (degrees)
N1-C2-O3	121.4
N1-C2-C4	116.1
O3-C2-C4	122.4
C2-C4-C5	110.6
C2-C4-C16	113.1
C2-C4-C19	110.3
C5-C4-C16	107.5
C5-C4-C19	117.3
C16-C4-C19	97.5
C4-C5-C6	111.6
C5-C6-C7	113.6
C6-C7-C8	110.1
C6-C7-C15	112.7
C8-C7-C15	110.5